**Reaction energies (calculated, gas phase, 298.15 K, from a machine-learned potential, ±2 kJ/mol)**

reaction: reaction enthalpy (kJ/mol), ΔG (kJ/mol)
O=CC(CCl)CCC(=O)O + hydrogen chloride (Cl) → CC(C=O)CCC(=O)O + chlorine (ClCl): 116, 112
CC(C)C=O + propionic acid (CCC(=O)O) → CC(C=O)CCC(=O)O + methane (C): -9, 2
COC(=O)CCC(C)C=O + water (O) → CC(C=O)CCC(=O)O + methanol (CO): 24, 18
COC(O)C(C)CCC(=O)O → CC(C=O)CCC(=O)O + methanol (CO): 61, 0
CC(C=NO)CCC(=O)O + water (O) → CC(C=O)CCC(=O)O + hydroxylamine (NO): 58, 48
CNC(=O)CCC(C)C=O + water (O) → CC(C=O)CCC(=O)O + methylamine (CN): 34, 29
CC(CO)CCC(=O)O → CC(C=O)CCC(=O)O + hydrogen ([H][H]): 77, 36
CCC(C)C=O + carbon dioxide (O=C=O) → CC(C=O)CCC(=O)O: 27, 71
O=CC(CF)CCl + hydrogen chloride (Cl) → CC(C=O)CF + chlorine (ClCl): 110, 109
CC(C=NO)CF + water (O) → CC(C=O)CF + hydroxylamine (NO): 55, 49
acetaldehyde (CC=O) + CCCF → CC(C=O)CF + methane (C): -10, -2
COC(O)C(C)CF → CC(C=O)CF + methanol (CO): 57, 1
CC(CF)C(O)O → CC(C=O)CF + water (O): 38, -12
CC(CO)CF → CC(C=O)CF + hydrogen ([H][H]): 76, 38
CC(C=O)C(F)Cl + hydrogen chloride (Cl) → CC(C=O)CF + chlorine (ClCl): 127, 124
CC(CF)C(=O)O + water (O) → CC(C=O)CF + hydrogen peroxide (OO): 370, 364
CC(C(O)C#N)P(C)C → CC(C=O)P(C)C + hydrogen cyanide (C#N): 56, 7
CC(C(O)O)P(C)C → CC(C=O)P(C)C + water (O): 31, -20
CP(C)C(C=O)CCl + hydrogen chloride (Cl) → CC(C=O)P(C)C + chlorine (ClCl): 117, 114
CN=CC(C)P(C)C + water (O) → CC(C=O)P(C)C + methylamine (CN): 20, 15
CC(C=O)P(C)CCl + hydrogen chloride (Cl) → CC(C=O)P(C)C + chlorine (ClCl): 110, 108
formaldehyde (C=O) + CC(C)P(C)C → CC(C=O)P(C)C + methane (C): -48, -43
CC(C(=O)O)P(C)C + water (O) → CC(C=O)P(C)C + hydrogen peroxide (OO): 372, 365
CC(C=NO)P(C)C + water (O) → CC(C=O)P(C)C + hydroxylamine (NO): 53, 46
CC(CO)[N+](=O)[O-] → CC(C=O)[N+](=O)[O-] + hydrogen ([H][H]): 95, 56
CC(C(=O)O)[N+](=O)[O-] + water (O) → CC(C=O)[N+](=O)[O-] + hydrogen peroxide (OO): 363, 356
CN=CC(C)[N+](=O)[O-] + water (O) → CC(C=O)[N+](=O)[O-] + methylamine (CN): 30, 25
CC(C(O)C#N)[N+](=O)[O-] → CC(C=O)[N+](=O)[O-] + hydrogen cyanide (C#N): 64, 14
CC(C=NO)[N+](=O)[O-] + water (O) → CC(C=O)[N+](=O)[O-] + hydroxylamine (NO): 61, 54
CC(Cl)(C=O)[N+](=O)[O-] + hydrogen chloride (Cl) → CC(C=O)[N+](=O)[O-] + chlorine (ClCl): 106, 101
ethane (CC) + O=CC[N+](=O)[O-] → CC(C=O)[N+](=O)[O-] + methane (C): -27, -22
CC(C(O)O)[N+](=O)[O-] → CC(C=O)[N+](=O)[O-] + water (O): 49, -3